Distorted molecules: computed positions (Å) and forces (eV/Å, ±0.009); atoms in the order of the SMILES, hydrogens last

CP(C)[C@@H]1C=C1CN

Energy above the relaxed shape: 3.889 eV

atom x y z Fx Fy Fz
C1 -0.655 1.395 -1.509 -2.096 3.390 3.422
P2 0.495 0.172 -1.211 -1.226 -5.623 0.891
C3 1.919 0.961 -1.513 8.196 2.295 -1.784
C4 0.746 0.046 0.619 -5.577 8.962 -2.462
C5 1.275 -0.909 1.327 0.100 -8.691 5.653
C6 -0.101 -0.954 1.520 6.473 1.778 -2.048
C7 -1.422 -1.438 1.810 -1.468 2.331 -0.227
N8 -2.257 -1.615 0.609 -2.193 -0.307 7.356
H9 -1.672 1.116 -1.222 0.094 -0.289 0.172
H10 -0.441 2.340 -0.885 -0.199 -1.098 -0.600
H11 -0.782 1.769 -2.459 0.328 0.343 -2.484
H12 2.106 1.898 -0.889 -0.325 -0.940 -0.729
H13 2.065 1.244 -2.613 -0.422 -0.161 1.384
H14 3.020 0.297 -1.353 -3.427 1.505 -0.179
H15 0.732 1.219 1.083 0.427 -2.318 -1.212
H16 2.142 -1.623 1.558 -1.102 1.687 -0.544
H17 -1.272 -2.310 2.315 -0.190 -2.747 1.222
H18 -1.914 -0.746 2.578 0.337 -0.729 -1.290
H19 -1.863 -2.104 -0.035 3.373 -4.295 -4.576
H20 -2.393 -0.792 0.219 -1.103 4.906 -1.964

Nc1ccc([C@@H](O)/C=C/Cl)cc1

Energy above the relaxed shape: 0.821 eV

atom x y z Fx Fy Fz
N1 2.794 2.158 1.645 -0.003 -0.055 -0.026
C2 1.873 1.282 1.069 0.046 0.027 0.030
C3 2.273 0.026 0.613 -0.023 0.003 -0.014
C4 1.336 -0.863 0.100 0.003 -0.038 -0.013
C5 -0.010 -0.524 0.023 -0.224 -0.039 0.263
C6 -1.029 -1.493 -0.526 0.088 0.401 -1.944
O7 -2.124 -1.771 0.265 2.401 -1.311 6.816
C8 -1.701 -0.948 -1.750 0.649 0.280 -0.863
C9 -3.009 -0.739 -1.827 -0.025 0.021 -0.042
Cl10 -3.752 -0.093 -3.249 0.005 0.014 -0.020
C11 -0.405 0.735 0.478 0.016 0.010 0.036
C12 0.519 1.624 1.000 -0.035 -0.008 -0.025
H13 3.743 2.027 1.336 -0.016 0.002 0.008
H14 2.525 3.126 1.610 -0.006 0.023 -0.001
H15 3.316 -0.257 0.671 0.001 -0.002 -0.005
H16 1.662 -1.836 -0.247 0.000 -0.004 0.009
H17 -0.501 -2.411 -0.812 0.065 -0.044 0.038
H18 -1.593 -1.948 1.271 -2.833 0.610 -4.050
H19 -1.057 -0.714 -2.588 -0.085 0.054 -0.096
H20 -3.696 -0.957 -1.026 -0.016 0.038 -0.097
H21 -1.449 1.015 0.420 -0.010 0.002 -0.005
H22 0.196 2.593 1.356 0.002 0.015 0.004